**Computed electron affinities of radicals (isolated molecules, 298.15 K, ±0.5 kcal/mol)**

radical	anion	electron affinity (kcal/mol)
COCC(C)=CC[NH]	COCC(C)=CC[NH-]	22.7
COCC=C(C)C[NH]	COCC=C(C)C[NH-]	24.4
[C]#CC=C(C)O	[C-]#CC=C(C)O	65.0